A molecule relaxed and distorted: calculated positions (Å); atoms in the order of the SMILES, hydrogens last

## CC#C[C@H]1C[C@H]1C#N

0.871 eV higher:
atom x y z
C1 -2.259 -0.881 -1.800
C2 -1.265 -0.204 -1.119
C3 -0.409 0.441 -0.451
C4 0.621 1.039 0.291
C5 0.761 0.846 1.848
C6 1.764 0.327 0.808
C7 1.781 -1.112 0.588
N8 1.929 -2.256 0.391
H9 -3.230 -0.911 -1.258
H10 -2.423 -0.565 -2.764
H11 -2.040 -1.959 -1.837
H12 0.837 2.154 -0.073
H13 1.070 1.776 2.323
H14 0.124 0.146 2.260
H15 2.775 0.800 0.793

Relaxed:
atom x y z
C1 -2.284 -0.909 -1.781
C2 -1.274 -0.158 -1.043
C3 -0.431 0.452 -0.434
C4 0.597 1.136 0.300
C5 0.758 0.883 1.772
C6 1.794 0.346 0.818
C7 1.848 -1.069 0.569
N8 1.895 -2.207 0.371
H9 -3.243 -0.878 -1.267
H10 -2.416 -0.495 -2.778
H11 -1.982 -1.950 -1.881
H12 0.842 2.131 -0.046
H13 1.056 1.708 2.399
H14 0.089 0.164 2.215
H15 2.751 0.843 0.784